Calculated positions (Å) and forces (meV/Å, ±9), distorted molecules. Atoms in the order of the SMILES, hydrogens last

# COC(=O)/C=C/C=C/C=C/c1ccc(N)cc1

Energy above the relaxed shape: 2339 meV

| atom | x (Å) | y (Å) | z (Å) | Fx (meV/Å) | Fy (meV/Å) | Fz (meV/Å) |
| --- | --- | --- | --- | --- | --- | --- |
| C1 | 7.483 | 2.153 | -1.725 | -597 | 660 | -3709 |
| O2 | 6.467 | 1.333 | -1.289 | -1380 | -1803 | 1500 |
| C3 | 5.198 | 1.784 | -1.370 | -165 | -2735 | 838 |
| O4 | 4.913 | 2.799 | -1.891 | -550 | 2425 | -922 |
| C5 | 4.177 | 0.788 | -0.818 | 1681 | 1928 | -1040 |
| C6 | 2.891 | 1.105 | -0.871 | -1625 | -752 | 586 |
| C7 | 1.834 | 0.193 | -0.371 | -287 | 1404 | -418 |
| C8 | 0.498 | 0.598 | -0.424 | 2629 | -1898 | 741 |
| C9 | -0.522 | -0.239 | 0.111 | -2361 | 561 | 78 |
| C10 | -1.849 | 0.233 | 0.050 | 4129 | -11834 | 4354 |
| C11 | -2.975 | -0.624 | 0.494 | -712 | 3831 | -1221 |
| C12 | -2.997 | -1.855 | 1.053 | 5186 | -3855 | 1250 |
| C13 | -4.066 | -2.548 | 1.564 | -517 | 2566 | -1746 |
| C14 | -5.289 | -1.894 | 1.404 | -1861 | -3617 | 2586 |
| N15 | -6.471 | -2.626 | 1.905 | 1270 | 2115 | -2102 |
| C16 | -5.354 | -0.658 | 0.876 | -516 | 2112 | -983 |
| C17 | -4.212 | 0.012 | 0.387 | -1925 | -169 | 785 |
| H18 | 7.258 | 2.353 | -2.870 | 1007 | -325 | 2033 |
| H19 | 8.405 | 1.613 | -1.568 | 144 | 249 | -10 |
| H20 | 7.401 | 3.108 | -1.268 | 402 | 824 | 618 |
| H21 | 4.545 | -0.124 | -0.464 | 399 | -1202 | 536 |
| H22 | 2.593 | 2.081 | -1.252 | 62 | -203 | -24 |
| H23 | 2.195 | -0.764 | 0.084 | -748 | 887 | -454 |
| H24 | 0.231 | 1.536 | -0.865 | 1 | 381 | -165 |
| H25 | -0.236 | -1.228 | 0.565 | -463 | 1190 | -625 |
| H26 | -1.995 | 1.069 | -0.291 | -1875 | 8686 | -3606 |
| H27 | -1.900 | -2.406 | 1.170 | -2877 | 1365 | -329 |
| H28 | -4.020 | -3.519 | 1.913 | 322 | -1650 | 790 |
| H29 | -6.304 | -3.347 | 2.556 | 326 | -477 | 710 |
| H30 | -7.257 | -2.042 | 2.120 | -63 | 1 | 153 |
| H31 | -6.331 | -0.173 | 0.857 | 280 | 31 | -153 |
| H32 | -4.406 | 1.049 | 0.061 | 683 | -696 | -54 |

# CC(=O)CSC(=O)Cc1ccc(F)cc1

Energy above the relaxed shape: 5736 meV

| atom | x (Å) | y (Å) | z (Å) | Fx (meV/Å) | Fy (meV/Å) | Fz (meV/Å) |
| --- | --- | --- | --- | --- | --- | --- |
| C1 | 1.136 | 1.745 | 3.889 | 3175 | 3905 | 6463 |
| C2 | 1.483 | 0.615 | 3.261 | 3955 | 7186 | -7669 |
| O3 | 1.484 | -0.362 | 3.712 | -1537 | -16848 | 8949 |
| C4 | 2.231 | 0.591 | 1.974 | -4012 | 4409 | -3613 |
| S5 | 1.823 | -0.831 | 0.956 | 1408 | 211 | -359 |
| C6 | 0.195 | -0.586 | 0.680 | -5956 | 3825 | 3913 |
| O7 | -0.539 | 0.271 | 1.411 | 3613 | -2651 | -2992 |
| C8 | -0.636 | -1.528 | -0.159 | 2628 | -3099 | 1950 |
| C9 | -0.955 | -0.954 | -1.538 | -586 | -1935 | 4707 |
| C10 | -0.208 | -1.377 | -2.578 | 1331 | -1205 | -2342 |
| C11 | -0.446 | -0.954 | -3.863 | -3944 | 5026 | -559 |
| C12 | -1.514 | 0.184 | -3.928 | 2821 | -4578 | 3448 |
| F13 | -1.866 | 0.753 | -5.035 | -257 | 610 | -1127 |
| C14 | -2.186 | 0.466 | -2.709 | -3311 | 3726 | -5680 |
| C15 | -2.046 | -0.100 | -1.535 | 2803 | -1217 | 1115 |
| H16 | 0.368 | 2.104 | 3.483 | -6150 | 3520 | -3536 |
| H17 | 0.893 | 1.709 | 4.961 | 46 | -1033 | -365 |
| H18 | 1.920 | 2.476 | 3.909 | 520 | 587 | -655 |
| H19 | 1.858 | 1.635 | 1.518 | 1005 | -2274 | -293 |
| H20 | 3.249 | 0.629 | 1.981 | 2802 | 67 | 720 |
| H21 | -1.421 | -1.942 | 0.567 | 297 | 1320 | -1513 |
| H22 | 0.088 | -2.472 | -0.053 | -1353 | 1367 | -1538 |
| H23 | 0.582 | -2.132 | -2.513 | -357 | 263 | 670 |
| H24 | 0.026 | -1.188 | -4.788 | 528 | -505 | -173 |
| H25 | -3.047 | 1.182 | -2.850 | 1059 | -479 | 103 |
| H26 | -2.467 | 0.274 | -0.631 | -526 | -199 | 371 |

# O[C@H](CBr)c1ccncc1

Energy above the relaxed shape: 295 meV

| atom | x (Å) | y (Å) | z (Å) | Fx (meV/Å) | Fy (meV/Å) | Fz (meV/Å) |
| --- | --- | --- | --- | --- | --- | --- |
| O1 | -2.326 | -0.092 | -0.107 | 1862 | 1120 | 481 |
| C2 | -1.054 | -0.295 | -0.758 | -1313 | -1497 | 784 |
| C3 | -0.779 | -1.814 | -0.808 | 2269 | 715 | -1585 |
| Br4 | -2.102 | -2.747 | -1.845 | -166 | -96 | -101 |
| C5 | 0.046 | 0.333 | 0.025 | -318 | 920 | 467 |
| C6 | -0.095 | 0.713 | 1.378 | -1238 | -1510 | -1972 |
| C7 | 0.964 | 1.296 | 1.977 | 924 | 451 | 1677 |
| N8 | 2.147 | 1.571 | 1.421 | -223 | -63 | -755 |
| C9 | 2.236 | 1.266 | 0.120 | 1440 | 348 | -36 |
| C10 | 1.232 | 0.650 | -0.614 | 189 | 92 | -420 |
| H11 | -2.966 | -0.624 | -0.536 | -842 | -819 | -750 |
| H12 | -1.078 | 0.088 | -1.766 | 6 | 237 | -374 |
| H13 | -0.758 | -2.236 | 0.170 | -91 | -272 | 658 |
| H14 | 0.250 | -1.980 | -1.319 | -1791 | 118 | 833 |
| H15 | -1.025 | 0.456 | 1.874 | 230 | 308 | 120 |
| H16 | 0.878 | 1.512 | 3.029 | 115 | 258 | 203 |
| H17 | 3.213 | 1.526 | -0.353 | -969 | -267 | 333 |
| H18 | 1.380 | 0.473 | -1.684 | -85 | -42 | 437 |

# C=C(C)/C=C/c1ccccc1

Energy above the relaxed shape: 2103 meV

| atom | x (Å) | y (Å) | z (Å) | Fx (meV/Å) | Fy (meV/Å) | Fz (meV/Å) |
| --- | --- | --- | --- | --- | --- | --- |
| C1 | 3.569 | 0.986 | -0.476 | 2479 | -260 | -33 |
| C2 | 2.648 | 0.263 | 0.162 | 804 | 535 | 1312 |
| C3 | 3.067 | -0.486 | 1.433 | -1620 | -3509 | -4908 |
| C4 | 1.269 | 0.405 | -0.224 | 524 | -177 | -183 |
| C5 | 0.258 | -0.206 | 0.388 | 683 | -311 | -254 |
| C6 | -1.084 | -0.127 | -0.104 | -3946 | -3057 | 4950 |
| C7 | -2.069 | -0.831 | 0.843 | -3405 | 2674 | -6277 |
| C8 | -3.541 | -0.858 | 0.456 | 7455 | 2415 | -924 |
| C9 | -3.845 | -0.099 | -0.680 | -3952 | -2592 | 2525 |
| C10 | -2.985 | 0.486 | -1.468 | 2912 | 1647 | -1304 |
| C11 | -1.647 | 0.512 | -1.160 | 3468 | 1026 | -1544 |
| H12 | 4.678 | 0.927 | -0.159 | -1981 | 231 | -631 |
| H13 | 3.325 | 1.536 | -1.372 | 61 | 179 | 0 |
| H14 | 4.097 | -0.485 | 1.513 | 1916 | 322 | 590 |
| H15 | 2.771 | -1.611 | 1.228 | 492 | 1920 | 670 |
| H16 | 2.515 | -0.160 | 2.205 | -1475 | 1113 | 3025 |
| H17 | 1.080 | 1.025 | -1.090 | 35 | 80 | -37 |
| H18 | 0.486 | -0.876 | 1.229 | -395 | 401 | -359 |
| H19 | -1.771 | -1.358 | 1.643 | 1267 | -1619 | 2770 |
| H20 | -4.188 | -1.231 | 1.128 | -2363 | -1368 | 1782 |
| H21 | -4.891 | -0.055 | -0.920 | -372 | 127 | -247 |
| H22 | -3.261 | 1.045 | -2.305 | -746 | 602 | -1170 |
| H23 | -0.824 | 1.017 | -1.773 | -1845 | -379 | 247 |

# NC[C@H](Cl)Cc1ccc(C(F)(F)F)cc1

Energy above the relaxed shape: 453 meV

| atom | x (Å) | y (Å) | z (Å) | Fx (meV/Å) | Fy (meV/Å) | Fz (meV/Å) |
| --- | --- | --- | --- | --- | --- | --- |
| N1 | -1.292 | -1.303 | 2.685 | -653 | -743 | 56 |
| C2 | 0.124 | -1.198 | 2.379 | -875 | 611 | -1123 |
| C3 | 0.512 | 0.269 | 2.462 | 3122 | -346 | -249 |
| Cl4 | 0.446 | 0.795 | 4.171 | -128 | 137 | 205 |
| C5 | -0.206 | 1.248 | 1.587 | -2284 | -1820 | -1135 |
| C6 | -0.102 | 0.814 | 0.092 | 822 | 1484 | 1370 |
| C7 | -1.090 | 0.052 | -0.522 | 1811 | 721 | 119 |
| C8 | -0.908 | -0.317 | -1.818 | -105 | -101 | -1844 |
| C9 | 0.203 | 0.150 | -2.558 | -1176 | -1438 | -743 |
| C10 | 0.365 | -0.289 | -4.014 | 603 | -385 | 2634 |
| F11 | 1.017 | -1.466 | -4.065 | 106 | -184 | -168 |
| F12 | 1.096 | 0.578 | -4.671 | 205 | 611 | -970 |
| F13 | -0.794 | -0.476 | -4.582 | -946 | 113 | -978 |
| C14 | 1.170 | 0.892 | -1.959 | 1422 | 1243 | -70 |
| C15 | 1.015 | 1.256 | -0.631 | -400 | -264 | 569 |
| H16 | -1.642 | -2.258 | 2.596 | 302 | 315 | -187 |
| H17 | -1.458 | -1.074 | 3.657 | 125 | 201 | 44 |
| H18 | 0.301 | -1.524 | 1.338 | -206 | 144 | 373 |
| H19 | 0.754 | -1.797 | 2.996 | 626 | -279 | 665 |
| H20 | 1.618 | 0.327 | 2.189 | -1227 | -117 | 467 |
| H21 | 0.116 | 2.244 | 1.766 | 436 | 755 | 3 |
| H22 | -1.273 | 1.152 | 1.890 | 505 | 406 | -308 |
| H23 | -1.905 | -0.233 | 0.044 | -1610 | -669 | 908 |
| H24 | -1.674 | -0.907 | -2.324 | 298 | 131 | 97 |
| H25 | 2.047 | 1.272 | -2.516 | -702 | -402 | 297 |
| H26 | 1.751 | 1.892 | -0.149 | -70 | -124 | -35 |

# CS[C@H](CO)CC(F)(F)F

Energy above the relaxed shape: 342 meV

| atom | x (Å) | y (Å) | z (Å) | Fx (meV/Å) | Fy (meV/Å) | Fz (meV/Å) |
| --- | --- | --- | --- | --- | --- | --- |
| C1 | 1.186 | 2.183 | 0.066 | -1168 | 2248 | -1240 |
| S2 | 1.673 | 0.742 | -0.816 | 1574 | -138 | -757 |
| C3 | 0.377 | -0.410 | -0.526 | -1704 | -909 | 721 |
| C4 | -0.951 | 0.047 | -1.139 | 806 | 1853 | 150 |
| O5 | -0.761 | 0.370 | -2.486 | -1728 | -936 | -679 |
| C6 | 0.224 | -0.735 | 0.959 | 1267 | -129 | 993 |
| C7 | -0.687 | -1.896 | 1.286 | -3 | 667 | 1913 |
| F8 | -1.976 | -1.556 | 1.163 | -29 | -313 | -358 |
| F9 | -0.429 | -2.972 | 0.582 | -136 | -460 | -547 |
| F10 | -0.550 | -2.260 | 2.615 | 88 | 391 | -1158 |
| H11 | 0.226 | 2.620 | -0.360 | 1034 | -586 | 649 |
| H12 | 1.085 | 2.039 | 1.109 | -157 | -259 | 1081 |
| H13 | 1.937 | 2.996 | -0.078 | -309 | -915 | -56 |
| H14 | 0.651 | -1.344 | -1.029 | 309 | 294 | -121 |
| H15 | -1.307 | 0.970 | -0.595 | 105 | -959 | -188 |
| H16 | -1.707 | -0.709 | -1.107 | -359 | -426 | 162 |
| H17 | 0.033 | 0.849 | -2.609 | 1295 | 738 | 116 |
| H18 | -0.119 | 0.128 | 1.558 | 66 | -408 | -377 |
| H19 | 1.238 | -1.019 | 1.355 | -951 | 249 | -302 |

# C=CC[C@H](O)[C@H](O)Cc1ccc(N)cc1

Energy above the relaxed shape: 692 meV

| atom | x (Å) | y (Å) | z (Å) | Fx (meV/Å) | Fy (meV/Å) | Fz (meV/Å) |
| --- | --- | --- | --- | --- | --- | --- |
| C1 | -2.578 | -4.404 | 1.950 | -1645 | -1579 | 374 |
| C2 | -1.741 | -4.051 | 0.991 | 344 | 1814 | 1488 |
| C3 | -1.063 | -2.700 | 1.011 | -651 | -175 | -1378 |
| C4 | -1.343 | -1.946 | -0.326 | 4310 | -1592 | 1116 |
| O5 | -0.643 | -2.681 | -1.354 | -469 | 30 | 335 |
| C6 | -0.837 | -0.541 | -0.331 | -1965 | 616 | 2428 |
| O7 | -1.178 | -0.060 | -1.573 | 1 | 456 | -1769 |
| C8 | 0.607 | -0.381 | 0.034 | 248 | 1794 | 521 |
| C9 | 1.024 | 1.098 | -0.132 | 214 | -1599 | -99 |
| C10 | 0.788 | 2.041 | 0.846 | -1145 | -1543 | 1695 |
| C11 | 1.136 | 3.335 | 0.692 | -190 | 2956 | 1492 |
| C12 | 1.750 | 3.812 | -0.463 | -281 | -172 | 553 |
| N13 | 2.022 | 5.159 | -0.644 | 476 | 151 | -798 |
| C14 | 2.003 | 2.870 | -1.428 | 1054 | 522 | -1459 |
| C15 | 1.684 | 1.541 | -1.261 | -88 | -1525 | -1665 |
| H16 | -2.887 | -3.727 | 2.747 | 212 | -95 | -222 |
| H17 | -3.106 | -5.405 | 1.942 | 822 | 1243 | 20 |
| H18 | -1.430 | -4.704 | 0.249 | 318 | -1174 | -1371 |
| H19 | 0.000 | -2.850 | 1.127 | 380 | 118 | -29 |
| H20 | -1.439 | -2.111 | 1.833 | -100 | 211 | 342 |
| H21 | -2.339 | -1.958 | -0.489 | -3340 | 33 | -741 |
| H22 | -0.759 | -2.168 | -2.158 | -7 | 9 | -53 |
| H23 | -1.515 | -0.006 | 0.420 | 1020 | -376 | -392 |
| H24 | -0.776 | 0.798 | -1.712 | 98 | 182 | 9 |
| H25 | 0.790 | -0.689 | 1.066 | -174 | 36 | -101 |
| H26 | 1.186 | -1.005 | -0.598 | 663 | -536 | -661 |
| H27 | 0.297 | 1.716 | 1.792 | 408 | 338 | -803 |
| H28 | 0.902 | 4.076 | 1.516 | 312 | -961 | -998 |
| H29 | 2.179 | 5.670 | 0.199 | 44 | 176 | 318 |
| H30 | 2.751 | 5.348 | -1.334 | -459 | -112 | 446 |
| H31 | 2.524 | 3.205 | -2.332 | -248 | -270 | 203 |
| H32 | 1.894 | 0.808 | -2.104 | -160 | 1023 | 1200 |